## Electron affinities of radicals, computed (isolated molecules, 298.15 K, ±2 kJ/mol)

radical: anion; electron affinity (kJ/mol)
CSCC=Cc1cccc([NH])c1: CSCC=Cc1cccc([NH-])c1; 175.0